Calculated conformers of CC(=O)Oc1cc(C2CC2)no1 (isolated molecules, atoms numbered as in the SMILES, hydrogens last, ±0.1 kcal/mol):

conformer	shape	energy above the lowest (kcal/mol)
1	C1-C2-O4-C5 -180°; C2-O4-C5-C6 0°; C6-C7-C8-C9 -35°	0.00
2	C1-C2-O4-C5 179°; C2-O4-C5-C6 1°; C6-C7-C8-C9 174°	0.44
3	C1-C2-O4-C5 -180°; C2-O4-C5-C6 -1°; C6-C7-C8-C9 -139°	0.46
4	C1-C2-O4-C5 -179°; C2-O4-C5-C6 -74°; C6-C7-C8-C9 -120°	2.06